Tautomeric equilibria (calculated, gas phase, 298.15 K, from a machine-learned potential, ±0.017 eV):

tautomer A	tautomer B	ΔH (A to B) (eV)	ΔG (A to B) (eV)
C=CCC(F)OC(C)=O	C=CCC(F)OC(=C)O	1.093	1.117
O=Cc1ccc(S)nn1	O=CC1C=CC(=S)N=N1	1.511	1.499
O=Cc1ccc(S)nn1	O=Cc1ccc(=S)[nH]n1	-0.202	-0.186
O=Cc1ccc(S)nn1	OC=C1C=CC(=S)N=N1	0.970	0.990
CN=NCC(=O)OC	CNN=CC(=O)OC	-0.226	-0.205
CN=NCC(=O)OC	CN=NC=C(O)OC	0.505	0.568
O=CC(O)C(O)Br	OCC(O)=C(O)Br	0.547	0.513
O=CC(O)C(O)Br	O=C(Br)C(O)CO	-0.236	-0.256
O=CC(O)C(O)Br	O=C(CO)C(O)Br	-0.093	-0.097
O=CC(O)C(O)Br	OC=C(O)C(O)Br	0.250	0.247
CC(=O)OCC#N	C=C(O)OCC#N	1.148	1.176
NC(CC(F)F)C(=O)O	NC(CC(F)F)=C(O)O	0.842	0.853
NC(CC(F)F)C(=O)O	NC(=CC(F)F)C(O)O	1.001	1.015
NC(CC(F)F)C(=O)O	N=C(CC(F)F)C(O)O	0.853	0.863